**Bird cut from silver chloride, Ag21Cl21, calculated**

Root-mean-square spreads of the atoms along three axes (Å): as cut 5.8 × 3.3 × 1.3, relaxed 3.7 × 2.8 × 1.8

Energy released: 10.9 eV, ±2%

---

**Cross cut from silicon carbide, C44H98Si40, heated, 1.5 ps at each temperature**

| temperature (K) | bonds left from before heating | pieces | outcome |
| --- | --- | --- | --- |
| 300 | 100% | 1 | holds its shape |
| 700 | 100% | 1 | holds its shape |
| 1100 | 100% | 1 | holds its shape |
| 1600 | 100% | 1 | holds its shape |
| 2200 | 100% | 1 | holds its shape |

---

**Ladder cut from zinc sulfide, Zn13S13**

Root-mean-square spreads of the atoms along three axes (Å): as cut 4.3 × 3.8 × 0.9, relaxed 4.0 × 2.6 × 1.1

Energy released: 22.2 eV, ±2%

---

**Octopus cut from silver chloride, Ag28Cl28**

Root-mean-square spreads of the atoms along three axes (Å): as cut 5.0 × 4.3 × 2.1, relaxed 4.4 × 2.7 × 2.0

Energy released: 26.9 eV, ±2%

As cut (Å):
Cl -5.39 -2.69 0.00
Ag -5.40 -2.72 2.72
Ag -5.40 0.00 0.02
Cl -5.41 -0.00 2.68
Cl -5.36 8.05 -5.42
Ag -2.65 -8.13 -0.03
Cl -2.74 -8.11 2.68
Cl -2.72 -5.42 0.03
Ag -2.68 -5.37 2.70
Ag -2.71 -2.70 -0.01
Cl -2.69 -2.68 2.71
Cl -2.70 0.00 -0.01
Ag -2.69 -0.01 2.71
Ag -2.66 2.68 0.00
Cl -2.73 5.41 0.00
Ag -2.69 8.10 -5.38
Cl -2.68 8.11 -2.70
Ag -2.74 8.12 0.01
Ag -0.01 -5.40 -0.01
Ag 0.02 -2.71 -2.67
Cl 0.02 -2.71 -0.02
Ag 0.01 -2.71 2.66
Cl 0.00 -0.03 -2.68
Ag -0.02 -0.03 -0.03
Cl 0.01 0.02 2.73
Cl 0.03 2.70 0.03
Ag 2.71 -8.15 -0.03
Cl 2.70 -8.10 2.71
Cl 2.69 -5.40 0.00
Cl 2.69 -2.69 -2.68
Ag 2.72 -2.70 -0.00
Cl 2.68 -2.70 2.72
Ag 2.73 0.01 -2.70
Cl 2.69 0.00 0.01
Ag 2.69 0.01 2.75
Ag 2.65 2.70 0.01
Cl 2.71 2.69 2.69
Cl 2.73 5.41 -0.01
Ag 2.70 5.42 2.72
Ag 2.71 8.07 -5.40
Cl 2.72 8.11 -2.70
Ag 2.70 8.08 -0.02
Cl 5.40 -2.69 0.00
Ag 5.38 -2.72 2.68
Ag 5.37 0.00 0.01
Cl 5.41 2.71 0.03
Cl 5.43 8.10 -5.41
Ag 5.39 8.09 -2.68
Cl 8.09 -5.38 -5.42
Ag 8.09 -5.43 -2.71
Cl 8.07 -5.40 0.04
Ag 8.11 -2.71 0.02
Ag 8.09 2.70 -5.40
Cl 8.07 2.66 -2.70
Ag 8.08 2.73 -0.00
Cl 10.83 2.72 -5.40

Relaxed (Å):
Cl -4.10 -3.65 0.49
Ag -2.32 -3.49 2.19
Ag -3.00 -1.30 -0.00
Cl -2.70 -0.78 2.56
Cl -1.29 4.59 -2.42
Ag 0.30 -8.35 1.23
Cl -1.90 -8.16 2.16
Cl -0.61 -6.53 -0.97
Ag -1.04 -6.06 2.71
Ag -2.38 -5.18 -0.20
Cl -0.28 -3.94 3.40
Cl -2.79 0.06 -2.07
Ag -3.00 1.34 1.53
Ag -2.02 2.37 -1.58
Cl -3.44 3.45 0.53
Ag 0.60 5.63 -1.07
Cl 0.77 5.54 1.49
Ag -1.19 4.26 0.98
Ag 1.01 -4.72 -0.58
Ag -0.46 -0.61 -2.64
Cl -0.46 -2.43 -0.31
Ag -0.02 -1.32 1.90
Cl 0.69 1.50 -3.86
Ag 1.15 1.88 -1.45
Cl -0.24 1.51 0.64
Cl 2.75 3.94 -1.37
Ag 2.67 -7.17 -0.99
Cl 2.59 -8.73 0.76
Cl 3.09 -3.82 0.56
Cl 1.52 -2.04 -3.35
Ag 2.19 -1.84 -0.85
Cl 1.56 -0.48 3.58
Ag 3.00 -0.10 -3.69
Cl 3.14 0.45 -0.29
Ag 1.86 1.67 2.06
Ag 5.62 4.79 -0.92
Cl 3.71 2.93 3.09
Cl 4.90 6.49 0.94
Ag 3.21 4.49 1.21
Ag 0.67 4.17 -3.87
Cl 1.48 7.90 -1.99
Ag 3.18 7.31 -0.43
Cl 5.56 -1.21 2.23
Ag 3.01 -1.87 2.16
Ag 5.10 1.23 1.88
Cl 6.42 2.64 0.13
Cl 2.35 5.13 -5.34
Ag 3.12 6.54 -3.29
Cl 2.63 -5.66 -2.81
Ag 4.00 -3.75 -2.48
Cl 5.43 -1.84 -2.49
Ag 5.42 -1.54 -0.14
Ag 4.08 3.75 -4.10
Cl 4.88 1.40 -4.14
Ag 5.12 1.78 -1.74
Cl 5.50 5.77 -3.21

---

**Pyramid cut from copper, Cu66**

Root-mean-square spreads of the atoms along three axes (Å): as cut 3.3 × 3.3 × 1.9, relaxed 3.6 × 2.3 × 2.0

Energy released: 9.0 eV, error not measured

---

**Skateboard cut from different solids and heated, 1.5 ps at each temperature**

| cut from | atoms | 300 K | 700 K | 1100 K | 1600 K | 2200 K |
| --- | --- | --- | --- | --- | --- | --- |
| zinc sulfide | Zn15S15 | loses its shape without heat | loses its shape without heat | loses its shape without heat | loses its shape without heat | loses its shape without heat |
| calcium oxide | Ca28O28 | bends but holds | bends but holds | bends but holds | bends but holds | bends but holds |
| zinc oxide | Zn15O15 | loses its shape without heat | loses its shape without heat | loses its shape without heat | loses its shape without heat | loses its shape without heat |
| silver chloride | Ag24Cl24 | loses its shape without heat | loses its shape without heat | loses its shape without heat | loses its shape without heat | loses its shape without heat |
| copper chloride | Cu15Cl15 | loses its shape without heat | loses its shape without heat | loses its shape without heat | loses its shape without heat | loses its shape without heat |
| silicon carbide | C26H68Si24 | holds its shape | holds its shape | holds its shape | holds its shape | holds its shape |
| germanium | Ge49H68 | holds its shape | holds its shape | holds its shape | bends but holds | bends but holds |
| table salt | Na23Cl23 | loses its shape without heat | loses its shape without heat | loses its shape without heat | loses its shape without heat | loses its shape without heat |
| diamond | C24H36 | holds its shape | holds its shape | holds its shape | holds its shape | holds its shape |
| silver | Ag58 | loses its shape without heat | loses its shape without heat | loses its shape without heat | loses its shape without heat | loses its shape without heat |
| gold | Au64 | loses its shape without heat | loses its shape without heat | loses its shape without heat | loses its shape without heat | loses its shape without heat |
| silicon | H66Si53 | holds its shape | holds its shape | holds its shape | holds its shape | holds its shape |
| magnesium oxide | Mg28O28 | bends but holds | bends but holds | bends but holds | bends but holds | rearranges |
| lithium fluoride | Li29F29 | loses its shape without heat | loses its shape without heat | loses its shape without heat | loses its shape without heat | loses its shape without heat |
| potassium bromide | K21Br21 | loses its shape without heat | loses its shape without heat | loses its shape without heat | loses its shape without heat | loses its shape without heat |
| copper | Cu66 | loses its shape without heat | loses its shape without heat | loses its shape without heat | loses its shape without heat | loses its shape without heat |